Tautomers (calculated, isolated molecules, 298.15 K, machine-learned potential, ±0.5 kcal/mol)

{"tautomer_a": "C=CCC=CC(=O)CC(C)(C)C", "tautomer_b": "C=CC=CCC(=O)CC(C)(C)C", "delta_h_a_to_b_kcal_per_mol": -3.1, "delta_g_a_to_b_kcal_per_mol": -3.2, "b_at_equilibrium": ">99"}
{"tautomer_a": "C=CCC=CC(=O)CC(C)(C)C", "tautomer_b": "C=CC=CCC(O)=CC(C)(C)C", "delta_h_a_to_b_kcal_per_mol": 7.9, "delta_g_a_to_b_kcal_per_mol": 7.9, "b_at_equilibrium": "<1"}
{"tautomer_a": "C=CCC=CC(=O)CC(C)(C)C", "tautomer_b": "CC=CC=CC(O)=CC(C)(C)C", "delta_h_a_to_b_kcal_per_mol": 3.1, "delta_g_a_to_b_kcal_per_mol": 2.5, "b_at_equilibrium": 1}
{"tautomer_a": "C=CCC=CC(=O)CC(C)(C)C", "tautomer_b": "CC=CC=CC(=O)CC(C)(C)C", "delta_h_a_to_b_kcal_per_mol": -7.6, "delta_g_a_to_b_kcal_per_mol": -8.2, "b_at_equilibrium": ">99"}
{"tautomer_a": "C=CCC=CC(=O)CC(F)(F)F", "tautomer_b": "CC=CC=CC(=O)CC(F)(F)F", "delta_h_a_to_b_kcal_per_mol": -7.4, "delta_g_a_to_b_kcal_per_mol": -7.6, "b_at_equilibrium": ">99"}
{"tautomer_a": "C=CCC=CC(=O)CC(F)(F)F", "tautomer_b": "C=CC=CCC(=O)CC(F)(F)F", "delta_h_a_to_b_kcal_per_mol": -2.2, "delta_g_a_to_b_kcal_per_mol": -2.0, "b_at_equilibrium": 97}
{"tautomer_a": "C=CCC=CC(=O)CC(F)(F)F", "tautomer_b": "C=CC=CCC(O)=CC(F)(F)F", "delta_h_a_to_b_kcal_per_mol": 5.7, "delta_g_a_to_b_kcal_per_mol": 6.1, "b_at_equilibrium": "<1"}
{"tautomer_a": "C=CCC=CC(=O)CC(F)(F)F", "tautomer_b": "CC=CC=CC(O)=CC(F)(F)F", "delta_h_a_to_b_kcal_per_mol": -0.3, "delta_g_a_to_b_kcal_per_mol": 0.0, "b_at_equilibrium": 50}
{"tautomer_a": "C=CCC=CC(=O)CF", "tautomer_b": "CC=CC=CC(=O)CF", "delta_h_a_to_b_kcal_per_mol": -7.7, "delta_g_a_to_b_kcal_per_mol": -7.7, "b_at_equilibrium": ">99"}
{"tautomer_a": "C=CCC=CC(=O)CF", "tautomer_b": "C=CC=CCC(O)=CF", "delta_h_a_to_b_kcal_per_mol": 6.2, "delta_g_a_to_b_kcal_per_mol": 7.0, "b_at_equilibrium": "<1"}
{"tautomer_a": "C=CCC=CC(=O)CF", "tautomer_b": "C=CC=CC=C(O)CF", "delta_h_a_to_b_kcal_per_mol": 0.7, "delta_g_a_to_b_kcal_per_mol": 1.5, "b_at_equilibrium": 8}
{"tautomer_a": "C=CCC=CC(=O)CF", "tautomer_b": "CC=CC=CC(O)=CF", "delta_h_a_to_b_kcal_per_mol": 0.1, "delta_g_a_to_b_kcal_per_mol": 0.8, "b_at_equilibrium": 21}